Calculated positions (bohr), relaxed molecules. Atoms in the order of the SMILES, hydrogens last

atom x y z
C1 6.071 -1.215 -1.774
O2 3.844 -1.725 -0.342
C3 1.765 -0.482 -1.111
N4 1.801 1.075 -2.926
C5 -0.494 -1.279 0.439
N6 -2.547 0.520 0.242
C7 -2.033 2.745 1.775
C8 -4.922 -0.624 1.005
H9 7.549 -2.341 -0.909
H10 5.800 -1.753 -3.738
H11 6.533 0.785 -1.696
H12 0.012 1.740 -3.161
H13 -1.125 -3.104 -0.288
H14 0.119 -1.586 2.400
H15 -1.910 2.275 3.796
H16 -3.538 4.122 1.514
H17 -0.257 3.602 1.193
H18 -4.891 -1.269 2.981
H19 -6.438 0.751 0.802
H20 -5.338 -2.237 -0.203

SMILES: COC(=N)CN(C)C

atom x y z
F1 3.272 -4.312 -3.367
C2 1.336 -4.634 -1.601
C3 2.430 -4.808 0.986
C4 2.023 -3.134 2.833
C5 0.503 -0.783 2.604
C6 1.687 1.708 3.260
C7 1.099 1.104 0.541
C8 -0.952 2.401 -0.787
C9 -1.296 3.047 -3.247
C10 -3.718 4.253 -3.386
C11 -4.654 4.240 -1.008
O12 -2.993 3.114 0.611
H13 0.048 -3.045 -1.794
H14 0.355 -6.373 -2.104
H15 3.613 -6.437 1.357
H16 2.863 -3.495 4.667
H17 -1.482 -0.942 3.074
H18 3.655 1.704 3.799
H19 0.515 3.101 4.179
H20 2.687 0.644 -0.656
H21 0.014 2.708 -4.763
H22 -4.628 5.023 -5.032
H23 -6.377 4.917 -0.177

SMILES: FC/C=C\[C@H]1C[C@@H]1c1ccco1

atom x y z
O1 2.696 3.273 5.936
C2 2.284 1.268 6.927
O3 0.796 1.025 8.981
C4 3.267 -1.243 6.020
C5 1.464 -2.360 4.103
C6 0.190 -4.609 4.607
C7 -1.442 -5.618 2.814
C8 -1.821 -4.383 0.532
C9 -0.584 -2.106 0.003
C10 -1.073 -0.846 -2.410
C11 -0.340 1.505 -3.025
C12 -0.858 2.706 -5.410
C13 -0.281 5.056 -6.302
C14 -1.295 5.201 -8.798
C15 -2.407 2.936 -9.238
O16 -2.164 1.388 -7.201
C17 1.073 -1.130 1.815
H18 0.180 2.699 9.367
H19 5.102 -0.904 5.158
H20 3.483 -2.520 7.616
H21 0.485 -5.569 6.388
H22 -2.416 -7.372 3.196
H23 -3.094 -5.172 -0.860
H24 -2.150 -1.919 -3.781
H25 0.697 2.665 -1.697
H26 0.739 6.492 -5.286
H27 -1.209 6.769 -10.085
H28 -3.407 2.160 -10.823
H29 2.086 0.610 1.452

SMILES: O=C(O)Cc1cccc(/C=C/c2ccco2)c1